# Bonds broken and formed, calculated (gas phase, 298.15 K, bond dissociation enthalpies in kcal/mol, ±0.5 kcal/mol)

CC(=O)C1CCCC(Cl)C1 + C → CC(=O)C1CCCC(C)C1 + Cl; broken C-Cl in CC(=O)C1CCCC(Cl)C1 86.1, C-H in C 104.7; formed C-C in CC(=O)C1CCCC(C)C1 89.2, Cl-H in Cl 103.0; ΔH 190.8 - 192.2 = -1.4 kcal/mol